Computed bond dissociation enthalpies (isolated molecules, 298.15 K, some bonds left out, from a machine-learned potential, ±0.6 kcal/mol):

**COC(F)Cc1ccc(C)cc1**

bond  radicals formed                               bond dissociation enthalpy (kcal/mol)
C-C   CO[CH]F + [CH2]c1ccc(C)cc1                    80.7
C-O   methyl radical ([CH3]) + Cc1ccc(CC([O])F)cc1  83.4
C-H   [CH2]c1ccc(CC(F)OC)cc1 + hydrogen atom ([H])  89.4
C-H   COC(F)[CH]c1ccc(C)cc1 + hydrogen atom ([H])   91.7
C-O   methoxy radical (C[O]) + Cc1ccc(C[CH]F)cc1    95.9
C-H   [CH2]OC(F)Cc1ccc(C)cc1 + hydrogen atom ([H])  98.3
C-H   CO[C](F)Cc1ccc(C)cc1 + hydrogen atom ([H])    99.2
C-C   COC(F)Cc1cc[c]cc1 + methyl radical ([CH3])    103.3
C-C   [CH2]C(F)OC + Cc1cc[c]cc1                     105.2
C-H   COC(F)Cc1[c]cc(C)cc1 + hydrogen atom ([H])    112.4
C-H   COC(F)Cc1c[c]c(C)cc1 + hydrogen atom ([H])    112.4
C-F   CO[CH]Cc1ccc(C)cc1 + fluorine atom ([F])      118.5

**CC(C)(CN)Cc1ccccc1**

bond  radicals formed                                bond dissociation enthalpy (kcal/mol)
C-C   C[C](C)CN + benzyl radical ([CH2]c1ccccc1)     76.1
C-C   C[C](C)Cc1ccccc1 + [CH2]N                      80.2
C-N   [CH2]C(C)(C)Cc1ccccc1 + amino radical ([NH2])  86.8
C-C   methyl radical ([CH3]) + C[C](CN)Cc1ccccc1     87.5
C-H   CC(C)([CH]c1ccccc1)CN + hydrogen atom ([H])    91.4
C-H   CC(C)([CH]N)Cc1ccccc1 + hydrogen atom ([H])    92.7
N-H   CC(C)(C[NH])Cc1ccccc1 + hydrogen atom ([H])    99.7
C-H   [CH2]C(C)(CN)Cc1ccccc1 + hydrogen atom ([H])   102.2
C-C   [CH2]C(C)(C)CN + phenyl radical ([c]1ccccc1)   103.8
C-H   CC(C)(CN)Cc1[c]cccc1 + hydrogen atom ([H])     112.2
C-H   CC(C)(CN)Cc1c[c]ccc1 + hydrogen atom ([H])     112.3
C-H   CC(C)(CN)Cc1cc[c]cc1 + hydrogen atom ([H])     112.7

**CSC(O)C(=O)OCc1ccccc1**

bond  radicals formed                                  bond dissociation enthalpy (kcal/mol)
C-S   C[S] + O=C([CH]O)OCc1ccccc1                      57.9
C-O   CSC(O)C([O])=O + benzyl radical ([CH2]c1ccccc1)  73.4
C-S   methyl radical ([CH3]) + O=C(OCc1ccccc1)C(O)[S]  75.1
C-H   CS[C](O)C(=O)OCc1ccccc1 + hydrogen atom ([H])    81.5
C-O   CS[CH]C(=O)OCc1ccccc1 + hydroxyl radical ([OH])  81.7
C-C   CS[CH]O + O=[C]OCc1ccccc1                        85.4
C-H   CSC(O)C(=O)O[CH]c1ccccc1 + hydrogen atom ([H])   86.5
C-H   [CH2]SC(O)C(=O)OCc1ccccc1 + hydrogen atom ([H])  94.9
C-O   CSC(O)[C]=O + [O]Cc1ccccc1                       101.2
C-C   [CH2]OC(=O)C(O)SC + phenyl radical ([c]1ccccc1)  102.2
O-H   CSC([O])C(=O)OCc1ccccc1 + hydrogen atom ([H])    105.7
C-H   CSC(O)C(=O)OCc1cc[c]cc1 + hydrogen atom ([H])    111.2
C-H   CSC(O)C(=O)OCc1[c]cccc1 + hydrogen atom ([H])    111.6
C-H   CSC(O)C(=O)OCc1c[c]ccc1 + hydrogen atom ([H])    112.8

**CC#Cc1cccc(Cc2ccncc2)c1**

bond  radicals formed                                    bond dissociation enthalpy (kcal/mol)
C-H   CC#Cc1cccc([CH]c2ccncc2)c1 + hydrogen atom ([H])   83.5
C-H   [CH2]C#Cc1cccc(Cc2ccncc2)c1 + hydrogen atom ([H])  88.3
C-C   [CH2]c1cccc(C#CC)c1 + [c]1ccncc1                   90.6
C-C   CC#Cc1c[c]ccc1 + [CH2]c1ccncc1                     91.6
C-H   CC#Cc1cccc(Cc2c[c]ncc2)c1 + hydrogen atom ([H])    107.1
C-H   CC#Cc1c[c]cc(Cc2ccncc2)c1 + hydrogen atom ([H])    112.7
C-H   CC#Cc1cccc(Cc2[c]cncc2)c1 + hydrogen atom ([H])    112.9
C-H   CC#Cc1cc[c]c(Cc2ccncc2)c1 + hydrogen atom ([H])    113.0
C-H   CC#Cc1[c]c(Cc2ccncc2)ccc1 + hydrogen atom ([H])    113.7
C-H   CC#Cc1[c]ccc(Cc2ccncc2)c1 + hydrogen atom ([H])    114.0
C-C   methyl radical ([CH3]) + [C]#Cc1cccc(Cc2ccncc2)c1  123.4
C-C   [C]#CC + [c]1cccc(Cc2ccncc2)c1                     139.5

**CS(=O)(=O)C1CCC(Br)C(C(=O)O)C1**

bond  radicals formed                                           bond dissociation enthalpy (kcal/mol)
C-S   methyl radical ([CH3]) + O=C(O)C1CC([S](=O)=O)CCC1Br      71.4
C-S   C[S](=O)=O + O=C(O)C1C[CH]CCC1Br                          71.8
C-Br  CS(=O)(=O)C1CC[CH]C(C(=O)O)C1 + bromine atom ([Br])       72.0
C-C   CS(=O)(=O)C1C[CH]C(Br)CC1 + O=[C]O                        88.7
C-H   CS(=O)(=O)C1CCC(Br)[C](C(=O)O)C1 + hydrogen atom ([H])    90.0
C-H   CS(=O)(=O)[C]1CCC(Br)C(C(=O)O)C1 + hydrogen atom ([H])    97.1
C-H   CS(=O)(=O)C1C[CH]C(Br)C(C(=O)O)C1 + hydrogen atom ([H])   97.2
C-H   CS(=O)(=O)C1[CH]C(C(=O)O)C(Br)CC1 + hydrogen atom ([H])   97.7
C-H   CS(=O)(=O)C1[CH]CC(Br)C(C(=O)O)C1 + hydrogen atom ([H])   98.0
C-H   CS(=O)(=O)C1CC[C](Br)C(C(=O)O)C1 + hydrogen atom ([H])    98.7
C-H   [CH2]S(=O)(=O)C1CCC(Br)C(C(=O)O)C1 + hydrogen atom ([H])  104.3
C-O   CS(=O)(=O)C1CCC(Br)C([C]=O)C1 + hydroxyl radical ([OH])   109.8
O-H   CS(=O)(=O)C1CCC(Br)C(C([O])=O)C1 + hydrogen atom ([H])    110.8

**CC(=O)OC1NC1C(C)C**

bond  radicals formed                               bond dissociation enthalpy (kcal/mol)
C-C   C[CH]C1NC1OC(C)=O + methyl radical ([CH3])    87.6
C-C   methyl radical ([CH3]) + CC(C)C1NC1O[C]=O     94.8
C-C   CC(=O)OC1[CH]N1 + isopropyl radical (C[CH]C)  95.3
C-H   C[C](C)C1NC1OC(C)=O + hydrogen atom ([H])     95.7
C-O   CC([O])=O + CC(C)C1[CH]N1                     95.8
N-H   CC(=O)OC1[N]C1C(C)C + hydrogen atom ([H])     98.2
C-H   [CH2]C(=O)OC1NC1C(C)C + hydrogen atom ([H])   99.0
C-H   [CH2]C(C)C1NC1OC(C)=O + hydrogen atom ([H])   101.9
C-H   CC(=O)OC1N[C]1C(C)C + hydrogen atom ([H])     103.8
C-H   CC(=O)O[C]1NC1C(C)C + hydrogen atom ([H])     105.0